## Calculated electron affinities of radicals (gas phase, 298.15 K, from a machine-learned potential, ±2 kJ/mol)

radical: anion | electron affinity (kJ/mol)
[CH2]S(=O)c1ccon1: [CH2-]S(=O)c1ccon1 | 209
[CH2]C(=O)c1cc(SC)on1: [CH2-]C(=O)c1cc(SC)on1 | 218
[CH2]S(=O)c1cc([N+](=O)[O-])on1: [CH2-]S(=O)c1cc([N+](=O)[O-])on1 | 254